**Electron affinities of radicals, calculated (isolated molecules, 298.15 K, ±0.5 kcal/mol)**

radical: anion, electron affinity (kcal/mol)
- CO[C]1C=CC=CC1=O: CO[c-]1ccccc1=O, 50.8
- C[C]1C=CC=CC1=O: C[c-]1ccccc1=O, 50.9
- CC[C]1C=CC=CC1=O: CC[c-]1ccccc1=O, 52.0
- C=C[C]1C=CC=CC1=O: C=C[c-]1ccccc1=O, 54.8
- C#C[C]1C=CC=CC1=O: C#C[c-]1ccccc1=O, 58.4
- [NH]C1=CC(=O)C=CC1=O: [NH-]C1=CC(=O)C=CC1=O, 65.9
- [C]#CC1C=CC=CC1=O: [C-]#CC1C=CC=CC1=O, 76.0